A relaxed molecule, computed positions (Å). Atoms in the order of the SMILES, hydrogens last

C#C/C=N/CCO

atom x y z
C1 1.834 2.055 -2.425
C2 1.011 1.476 -1.760
C3 -0.006 0.773 -1.037
N4 0.031 0.668 0.232
C5 -1.042 -0.090 0.847
C6 -0.444 -1.271 1.592
O7 0.205 -2.171 0.716
H8 2.569 2.571 -2.992
H9 -0.813 0.338 -1.634
H10 -1.770 -0.448 0.112
H11 -1.546 0.559 1.565
H12 -1.238 -1.834 2.078
H13 0.243 -0.905 2.358
H14 0.968 -1.719 0.350